Distorted molecules, computed forces (eV/Å, ±0.009) and positions (Å). Atoms in the order of the SMILES, hydrogens last

CCC(C)(C)CC(C)=O:

Energy above the relaxed shape: 7.53 eV

atom	Fx (eV/Å)	Fy (eV/Å)	Fz (eV/Å)	x (Å)	y (Å)	z (Å)
C1	-0.98	5.54	15.45	-0.78	-1.50	-1.54
C2	-2.77	0.38	-4.08	-0.59	-0.01	-1.40
C3	-6.41	8.25	-0.08	-0.63	0.33	0.02
C4	-2.39	-3.78	-3.92	-2.06	0.30	0.69
C5	6.12	-3.69	-3.99	-0.70	2.11	-0.05
C6	4.11	1.89	0.38	0.29	-0.19	0.94
C7	-1.83	-5.04	8.94	1.88	0.01	0.20
C8	-2.88	-1.31	3.03	2.76	-0.74	1.29
O9	0.83	2.67	-4.87	2.42	0.45	-0.70
H10	1.70	-0.38	1.56	0.04	-2.04	-1.17
H11	0.37	-6.20	-17.25	-0.70	-1.83	-2.31
H12	-0.16	0.70	-0.49	-1.60	-1.96	-0.97
H13	2.67	-0.95	1.49	-1.62	0.47	-1.93
H14	-1.45	-1.34	2.03	0.26	0.48	-2.09
H15	0.62	1.47	0.44	-2.42	-0.81	0.75
H16	1.77	-0.22	1.03	-2.91	0.68	-0.01
H17	0.55	0.72	1.31	-2.24	0.73	1.63
H18	0.36	1.16	2.40	-0.58	2.57	0.86
H19	-1.95	0.22	2.58	0.34	2.23	-0.79
H20	-2.22	-0.01	-0.68	-1.26	2.65	-0.75
H21	-0.12	-1.93	-1.72	0.36	0.51	1.89
H22	1.18	-0.06	0.61	-0.05	-1.22	1.08
H23	3.63	0.22	-1.28	3.73	-0.81	1.06
H24	-0.25	1.72	-0.69	2.48	-1.85	1.47
H25	-0.50	-0.03	-2.22	2.75	-0.37	2.41

O=C(C[SiH3])NO:

Energy above the relaxed shape: 2.58 eV

atom	Fx (eV/Å)	Fy (eV/Å)	Fz (eV/Å)	x (Å)	y (Å)	z (Å)
O1	2.79	9.93	13.35	0.79	1.23	0.83
C2	-0.56	-8.94	-13.10	0.52	0.59	0.00
C3	-3.00	1.33	-6.90	0.28	-0.90	0.14
Si4	-3.48	-1.14	0.80	-1.35	-1.13	0.85
N5	-4.28	-1.36	3.99	0.76	1.10	-1.32
O6	1.55	4.25	1.59	1.26	2.31	-1.33
H7	2.92	-1.62	1.85	1.02	-1.35	0.63
H8	0.40	0.83	3.25	0.19	-1.33	-1.05
H9	-0.12	-0.21	-0.39	-1.30	-0.65	2.27
H10	1.44	-0.10	0.43	-2.58	-0.48	0.14
H11	0.64	0.79	0.31	-1.83	-2.59	0.75
H12	1.74	-2.28	-2.81	1.10	0.51	-1.95
H13	-0.04	-1.49	-2.37	1.27	2.66	-0.34